## Bond lengths and angles (calculated, isolated molecules, atoms numbered as in the SMILES, hydrogens last)

### C=C/C=C/C=C/Cc1ccccc1

{"bond": "C1=C2", "length_angstrom": 1.340}
{"bond": "C2-C3", "length_angstrom": 1.448}
{"bond": "C3=C4", "length_angstrom": 1.347}
{"bond": "C4-C5", "length_angstrom": 1.448}
{"bond": "C5=C6", "length_angstrom": 1.341}
{"bond": "C6-C7", "length_angstrom": 1.504}
{"bond": "C7-C8", "length_angstrom": 1.503}
{"bond": "C8:C9", "length_angstrom": 1.394}
{"bond": "C9:C10", "length_angstrom": 1.391}
{"bond": "C10:C11", "length_angstrom": 1.391}
{"bond": "C11:C12", "length_angstrom": 1.391}
{"bond": "C12:C13", "length_angstrom": 1.391}
{"bond": "C13:C8", "length_angstrom": 1.394}
{"bond": "C1-H14", "length_angstrom": 1.082}
{"bond": "C1-H15", "length_angstrom": 1.079}
{"bond": "C2-H16", "length_angstrom": 1.085}
{"bond": "C3-H17", "length_angstrom": 1.086}
{"bond": "C4-H18", "length_angstrom": 1.086}
{"bond": "C5-H19", "length_angstrom": 1.085}
{"bond": "C6-H20", "length_angstrom": 1.086}
{"bond": "C7-H21", "length_angstrom": 1.093}
{"bond": "C7-H22", "length_angstrom": 1.094}
{"bond": "C9-H23", "length_angstrom": 1.083}
{"bond": "C10-H24", "length_angstrom": 1.081}
{"bond": "C11-H25", "length_angstrom": 1.081}
{"bond": "C12-H26", "length_angstrom": 1.081}
{"bond": "C13-H27", "length_angstrom": 1.083}

{"angle": "C1-C2-C3", "value_degrees": 123.8}
{"angle": "C2-C3-C4", "value_degrees": 123.6}
{"angle": "C3-C4-C5", "value_degrees": 123.7}
{"angle": "C4-C5-C6", "value_degrees": 123.2}
{"angle": "C5-C6-C7", "value_degrees": 125.8}
{"angle": "C6-C7-C8", "value_degrees": 114.2}
{"angle": "C7-C8-C9", "value_degrees": 120.6}
{"angle": "C7-C8-C13", "value_degrees": 120.7}
{"angle": "C9-C8-C13", "value_degrees": 118.7}
{"angle": "C8-C9-C10", "value_degrees": 120.8}
{"angle": "C9-C10-C11", "value_degrees": 120.1}
{"angle": "C10-C11-C12", "value_degrees": 119.6}
{"angle": "C11-C12-C13", "value_degrees": 120.1}
{"angle": "C12-C13-C8", "value_degrees": 120.8}

### C=C/C=C/C=C\Cc1ccccc1

{"bond": "C1=C2", "length_angstrom": 1.340}
{"bond": "C2-C3", "length_angstrom": 1.448}
{"bond": "C3=C4", "length_angstrom": 1.348}
{"bond": "C4-C5", "length_angstrom": 1.448}
{"bond": "C5=C6", "length_angstrom": 1.344}
{"bond": "C6-C7", "length_angstrom": 1.499}
{"bond": "C7-C8", "length_angstrom": 1.513}
{"bond": "C8:C9", "length_angstrom": 1.396}
{"bond": "C9:C10", "length_angstrom": 1.389}
{"bond": "C10:C11", "length_angstrom": 1.392}
{"bond": "C11:C12", "length_angstrom": 1.389}
{"bond": "C12:C13", "length_angstrom": 1.392}
{"bond": "C13:C8", "length_angstrom": 1.393}
{"bond": "C1-H14", "length_angstrom": 1.082}
{"bond": "C1-H15", "length_angstrom": 1.080}
{"bond": "C2-H16", "length_angstrom": 1.084}
{"bond": "C3-H17", "length_angstrom": 1.086}
{"bond": "C4-H18", "length_angstrom": 1.084}
{"bond": "C5-H19", "length_angstrom": 1.085}
{"bond": "C6-H20", "length_angstrom": 1.084}
{"bond": "C7-H21", "length_angstrom": 1.092}
{"bond": "C7-H22", "length_angstrom": 1.090}
{"bond": "C9-H23", "length_angstrom": 1.083}
{"bond": "C10-H24", "length_angstrom": 1.081}
{"bond": "C11-H25", "length_angstrom": 1.081}
{"bond": "C12-H26", "length_angstrom": 1.081}
{"bond": "C13-H27", "length_angstrom": 1.083}

{"angle": "C1-C2-C3", "value_degrees": 123.8}
{"angle": "C2-C3-C4", "value_degrees": 123.6}
{"angle": "C3-C4-C5", "value_degrees": 123.0}
{"angle": "C4-C5-C6", "value_degrees": 126.3}
{"angle": "C5-C6-C7", "value_degrees": 126.5}
{"angle": "C6-C7-C8", "value_degrees": 112.0}
{"angle": "C7-C8-C9", "value_degrees": 120.2}
{"angle": "C7-C8-C13", "value_degrees": 121.1}
{"angle": "C9-C8-C13", "value_degrees": 118.7}
{"angle": "C8-C9-C10", "value_degrees": 120.7}
{"angle": "C9-C10-C11", "value_degrees": 120.2}
{"angle": "C10-C11-C12", "value_degrees": 119.6}
{"angle": "C11-C12-C13", "value_degrees": 120.1}
{"angle": "C12-C13-C8", "value_degrees": 120.8}

### C=C/C=C\C=C/Cc1ccccc1

{"bond": "C1=C2", "length_angstrom": 1.340}
{"bond": "C2-C3", "length_angstrom": 1.450}
{"bond": "C3=C4", "length_angstrom": 1.351}
{"bond": "C4-C5", "length_angstrom": 1.450}
{"bond": "C5=C6", "length_angstrom": 1.345}
{"bond": "C6-C7", "length_angstrom": 1.500}
{"bond": "C7-C8", "length_angstrom": 1.513}
{"bond": "C8:C9", "length_angstrom": 1.396}
{"bond": "C9:C10", "length_angstrom": 1.389}
{"bond": "C10:C11", "length_angstrom": 1.392}
{"bond": "C11:C12", "length_angstrom": 1.389}
{"bond": "C12:C13", "length_angstrom": 1.393}
{"bond": "C13:C8", "length_angstrom": 1.392}
{"bond": "C1-H14", "length_angstrom": 1.080}
{"bond": "C1-H15", "length_angstrom": 1.082}
{"bond": "C2-H16", "length_angstrom": 1.082}
{"bond": "C3-H17", "length_angstrom": 1.084}
{"bond": "C4-H18", "length_angstrom": 1.082}
{"bond": "C5-H19", "length_angstrom": 1.082}
{"bond": "C6-H20", "length_angstrom": 1.084}
{"bond": "C7-H21", "length_angstrom": 1.090}
{"bond": "C7-H22", "length_angstrom": 1.092}
{"bond": "C9-H23", "length_angstrom": 1.083}
{"bond": "C10-H24", "length_angstrom": 1.081}
{"bond": "C11-H25", "length_angstrom": 1.081}
{"bond": "C12-H26", "length_angstrom": 1.081}
{"bond": "C13-H27", "length_angstrom": 1.082}

{"angle": "C1-C2-C3", "value_degrees": 122.7}
{"angle": "C2-C3-C4", "value_degrees": 126.5}
{"angle": "C3-C4-C5", "value_degrees": 125.7}
{"angle": "C4-C5-C6", "value_degrees": 125.6}
{"angle": "C5-C6-C7", "value_degrees": 126.9}
{"angle": "C6-C7-C8", "value_degrees": 111.4}
{"angle": "C7-C8-C9", "value_degrees": 120.0}
{"angle": "C7-C8-C13", "value_degrees": 121.2}
{"angle": "C9-C8-C13", "value_degrees": 118.8}
{"angle": "C8-C9-C10", "value_degrees": 120.7}
{"angle": "C9-C10-C11", "value_degrees": 120.1}
{"angle": "C10-C11-C12", "value_degrees": 119.6}
{"angle": "C11-C12-C13", "value_degrees": 120.1}
{"angle": "C12-C13-C8", "value_degrees": 120.7}

### C=C/C=C\C=C\Cc1ccccc1

{"bond": "C1=C2", "length_angstrom": 1.340}
{"bond": "C2-C3", "length_angstrom": 1.451}
{"bond": "C3=C4", "length_angstrom": 1.350}
{"bond": "C4-C5", "length_angstrom": 1.450}
{"bond": "C5=C6", "length_angstrom": 1.341}
{"bond": "C6-C7", "length_angstrom": 1.504}
{"bond": "C7-C8", "length_angstrom": 1.503}
{"bond": "C8:C9", "length_angstrom": 1.394}
{"bond": "C9:C10", "length_angstrom": 1.391}
{"bond": "C10:C11", "length_angstrom": 1.391}
{"bond": "C11:C12", "length_angstrom": 1.391}
{"bond": "C12:C13", "length_angstrom": 1.391}
{"bond": "C13:C8", "length_angstrom": 1.394}
{"bond": "C1-H14", "length_angstrom": 1.082}
{"bond": "C1-H15", "length_angstrom": 1.080}
{"bond": "C2-H16", "length_angstrom": 1.083}
{"bond": "C3-H17", "length_angstrom": 1.084}
{"bond": "C4-H18", "length_angstrom": 1.084}
{"bond": "C5-H19", "length_angstrom": 1.083}
{"bond": "C6-H20", "length_angstrom": 1.086}
{"bond": "C7-H21", "length_angstrom": 1.094}
{"bond": "C7-H22", "length_angstrom": 1.094}
{"bond": "C9-H23", "length_angstrom": 1.083}
{"bond": "C10-H24", "length_angstrom": 1.081}
{"bond": "C11-H25", "length_angstrom": 1.081}
{"bond": "C12-H26", "length_angstrom": 1.081}
{"bond": "C13-H27", "length_angstrom": 1.083}

{"angle": "C1-C2-C3", "value_degrees": 122.8}
{"angle": "C2-C3-C4", "value_degrees": 126.1}
{"angle": "C3-C4-C5", "value_degrees": 125.9}
{"angle": "C4-C5-C6", "value_degrees": 122.7}
{"angle": "C5-C6-C7", "value_degrees": 125.5}
{"angle": "C6-C7-C8", "value_degrees": 114.2}
{"angle": "C7-C8-C9", "value_degrees": 120.7}
{"angle": "C7-C8-C13", "value_degrees": 120.6}
{"angle": "C9-C8-C13", "value_degrees": 118.7}
{"angle": "C8-C9-C10", "value_degrees": 120.8}
{"angle": "C9-C10-C11", "value_degrees": 120.1}
{"angle": "C10-C11-C12", "value_degrees": 119.6}
{"angle": "C11-C12-C13", "value_degrees": 120.1}
{"angle": "C12-C13-C8", "value_degrees": 120.8}

### CC(=O)/C=C\C(C)C

{"bond": "C1-C2", "length_angstrom": 1.508}
{"bond": "C2=O3", "length_angstrom": 1.217}
{"bond": "C2-C4", "length_angstrom": 1.482}
{"bond": "C4=C5", "length_angstrom": 1.342}
{"bond": "C5-C6", "length_angstrom": 1.499}
{"bond": "C6-C7", "length_angstrom": 1.525}
{"bond": "C6-C8", "length_angstrom": 1.530}
{"bond": "C1-H9", "length_angstrom": 1.090}
{"bond": "C1-H10", "length_angstrom": 1.085}
{"bond": "C1-H11", "length_angstrom": 1.091}
{"bond": "C4-H12", "length_angstrom": 1.083}
{"bond": "C5-H13", "length_angstrom": 1.088}
{"bond": "C6-H14", "length_angstrom": 1.088}
{"bond": "C7-H15", "length_angstrom": 1.092}
{"bond": "C7-H16", "length_angstrom": 1.089}
{"bond": "C7-H17", "length_angstrom": 1.090}
{"bond": "C8-H18", "length_angstrom": 1.092}
{"bond": "C8-H19", "length_angstrom": 1.088}
{"bond": "C8-H20", "length_angstrom": 1.090}

{"angle": "C1-C2-O3", "value_degrees": 121.4}
{"angle": "C1-C2-C4", "value_degrees": 115.6}
{"angle": "O3-C2-C4", "value_degrees": 123.1}
{"angle": "C2-C4-C5", "value_degrees": 125.4}
{"angle": "C4-C5-C6", "value_degrees": 128.1}
{"angle": "C5-C6-C7", "value_degrees": 110.0}
{"angle": "C5-C6-C8", "value_degrees": 109.5}
{"angle": "C7-C6-C8", "value_degrees": 110.9}